Isomers of C12H16BrF5OS, calculated (gas phase, 298.15 K, machine-learned potential, ±1.3 kJ/mol):

isomer: enthalpy above the lowest of these (kJ/mol)
- CO[C@@H]1C[C@@H](C(F)F)C[C@@H]2CSC[C@H]2[C@]1(Br)C(F)(F)F: 0.0
- CO[C@@H]1C[C@@H](C(F)F)C[C@H]2CSC[C@H]2[C@@]1(Br)C(F)(F)F: 9.2
- CO[C@@H]1C[C@@H](C(F)F)C[C@@H]2CSC[C@@H]2[C@]1(Br)C(F)(F)F: 10.7
- CO[C@@H]1C[C@@H](C(F)F)C[C@@H]2CSC[C@@H]2[C@@]1(Br)C(F)(F)F: 12.5